Computed geometry (gas phase, Å, at the energy minimum)

22
C8H10ClNO2
C 2.15 -0.81 -0.23
C -0.85 0.67 1.03
H 0.18 -0.37 -1.00
Cl -1.24 2.36 0.64
O 0.47 0.33 0.92
N 1.32 1.32 -1.06
H -2.83 0.06 0.28
C -1.25 -2.78 -0.06
C -1.93 -0.34 0.72
C -1.61 0.08 2.15
C -1.56 -1.66 0.29
C 0.59 1.85 -2.08
H -2.33 0.70 2.66
C 0.96 0.09 -0.40
H 2.58 -1.05 -1.20
H 0.97 2.82 -2.41
H 2.91 -0.33 0.38
H 1.85 -1.73 0.26
O -0.37 1.31 -2.60
H -1.07 -0.65 2.75
H 2.05 1.88 -0.66
H -0.99 -3.76 -0.37

Structure: C#C[C@H]1C[C@@]1(Cl)O[C@H](C)NC=O

22
C8H10ClNO2
C -0.58 2.06 0.07
O -0.22 -0.62 -1.05
Cl -2.16 -1.65 0.44
H -2.24 1.11 1.04
H -3.36 0.42 -1.10
H 2.87 -1.66 -0.60
H 1.81 -1.78 -2.01
H -1.91 1.05 -2.05
H 0.27 -1.75 2.23
C 0.65 -0.72 2.20
C 2.04 -1.20 -1.12
C -1.39 -0.31 -0.43
H 1.03 3.65 -0.07
O 0.71 -0.00 3.17
C 0.84 -1.14 -0.22
H 2.32 -0.19 -1.42
C 0.28 2.90 -0.01
C -2.30 0.62 -1.14
C -1.62 1.07 0.16
H 1.34 0.61 0.83
N 1.07 -0.36 0.95
H 0.54 -2.14 0.12

Structure: C#C[C@H]1C[C@@]1(Cl)O[C@@H](C)NC=O

18
C5H8BNO3
H 1.40 0.54 1.47
C -0.62 1.13 0.77
C 1.58 1.52 -0.42
N -0.41 -0.37 -1.28
H -1.05 1.86 0.10
O -0.37 -2.71 0.31
H 2.72 2.60 -2.06
O -0.32 -1.47 2.32
H -2.08 -0.82 -2.08
O -1.78 -0.04 -1.60
C 0.84 0.82 0.59
B -0.32 -1.52 0.96
H -0.34 -2.34 2.71
H 0.13 0.34 -1.77
H -0.31 -2.54 -0.64
C 2.18 2.08 -1.30
H -1.01 1.10 1.77
C -0.24 -0.19 0.15

Structure: C#C[C@H]1C[C@]1(NO)B(O)O

18
C5H8BNO3
O 0.02 2.46 0.76
O -1.90 -1.20 -0.39
B -1.39 -0.03 0.07
H 0.21 -1.23 -1.88
C 1.14 -1.61 0.68
C 0.73 -0.36 -1.51
H -0.31 2.30 -1.14
H -1.60 1.49 1.23
C 0.03 0.43 -0.44
N 0.35 1.85 -0.51
C 1.26 -0.41 -0.11
H -2.74 -1.40 0.03
O -2.11 0.73 0.94
H 0.88 2.69 1.12
H 1.32 0.20 -2.22
H 2.14 0.18 0.08
H 0.95 -3.49 1.94
C 1.04 -2.61 1.35

Structure: C#C[C@H]1C[C@@]1(NO)B(O)O